# Vibrations of Cc1cc(C2CC2)nc(-c2ccccc2)n1, C14H14N2, computed (gas phase, harmonic)

Frequencies (harmonic, cm-1): 28, 57, 70, 80, 95, 145, 180, 200, 225, 276, 333, 340, 380, 411, 466, 478, 561, 600, 620, 628, 672, 686, 708, 772, 793, 827, 838, 859, 864, 868, 904, 928, 956, 984, 1002, 1003, 1011, 1018, 1028, 1049, 1058, 1062, 1091, 1091, 1098, 1129, 1168, 1172, 1179, 1197, 1213, 1226, 1236, 1323, 1331, 1347, 1403, 1416, 1446, 1457, 1459, 1485, 1491, 1500, 1503, 1534, 1597, 1625, 1642, 1652, 3052, 3126, 3142, 3150, 3152, 3180, 3185, 3191, 3200, 3203, 3216, 3220, 3243, 3255
Zero-point energy: 649 kJ/mol
Entropy at 298.15 K (vibrations below 60 cm^-1 counted as 60): 492.3 J/(mol K)
Rotational constants (GHz): 0.783, 0.381, 0.262